## Proton affinities (computed, isolated molecules, 298.15 K, from a machine-learned potential, ±0.5 kcal/mol)

### COC1CCN(C=O)C(=O)C1

ion formed: atom; proton affinity (kcal/mol)
COC1CCN(C=O)C(=[OH+])C1: O; 210.8
COC1CCN(C=[OH+])C(=O)C1: O; 208.5
C[OH+]C1CCN(C=O)C(=O)C1: O; 187.0

### COC1CCN(CN)C(=O)C1

COC1CCN(CN)C(=[OH+])C1: O; 228.9
COC1CCN(C[NH3+])C(=O)C1: N; 226.6

### COC1CCN(Cc2ccccc2)C(=O)C1

COC1CCN(Cc2ccccc2)C(=[OH+])C1: O; 224.9
C[OH+]C1CCN(Cc2ccccc2)C(=O)C1: O; 204.3

### COC1CCN(N)C(=O)C1

COC1CCN(N)C(=[OH+])C1: O; 224.0
COC1CCN([NH3+])C(=O)C1: N; 215.1

### COC1CCN(O)C(=O)C1

COC1CCN(O)C(=[OH+])C1: O; 215.4
C[OH+]C1CCN(O)C(=O)C1: O; 192.7

### COC1CCN(OC)C(=O)C1

COC1CCN(OC)C(=[OH+])C1: O; 222.4
CON1CCC([OH+]C)CC1=O: O; 194.3